**Conformers (computed, gas phase, atoms numbered as in the SMILES, hydrogens last, ±0.1 kcal/mol)**

NC(=O)[C@@H]1CCC[C@@H]1C1CC1

| conformer | shape | relative energy (kcal/mol) |
| --- | --- | --- |
| 1 | H12-N1-C2-O3 164°; N1-C2-C4-C5 -151°; C7-C8-C9-C10 90° | 0.00 |
| 2 | H12-N1-C2-O3 172°; N1-C2-C4-C5 -156°; C7-C8-C9-C10 82° | 0.84 |
| 3 | H12-N1-C2-O3 -180°; N1-C2-C4-C5 2°; C7-C8-C9-C10 160° | 1.62 |
| 4 | H12-N1-C2-O3 165°; N1-C2-C4-C5 42°; C7-C8-C9-C10 157° | 2.83 |

NC(=O)[C@@H]1CCC[C@H]1C1CC1

| conformer | shape | relative energy (kcal/mol) |
| --- | --- | --- |
| 1 | H12-N1-C2-O3 169°; N1-C2-C4-C5 -127°; C7-C8-C9-C10 -157° | 0.00 |
| 2 | H12-N1-C2-O3 167°; N1-C2-C4-C5 -152°; C7-C8-C9-C10 -151° | 0.24 |
| 3 | H12-N1-C2-O3 173°; N1-C2-C4-C5 -141°; C7-C8-C9-C10 -26° | 1.33 |
| 4 | H12-N1-C2-O3 165°; N1-C2-C4-C5 -177°; C7-C8-C9-C10 78° | 1.73 |